Calculated enthalpies of homolysis (isolated molecules, 298.15 K, ±0.5 kcal/mol)

**CS(=O)(=O)CNC(=O)CBr**

bond: radicals formed, enthalpy of homolysis (kcal/mol)
C-S: C[S](=O)=O + [CH2]NC(=O)CBr, 65.0
C-Br: [CH2]C(=O)NCS(C)(=O)=O + bromine atom ([Br]), 65.1
C-S: methyl radical ([CH3]) + O=C(CBr)NC[S](=O)=O, 72.5
C-C: CS(=O)(=O)CN[C]=O + [CH2]Br, 87.5
C-H: CS(=O)(=O)CNC(=O)[CH]Br + hydrogen atom ([H]), 93.7
C-H: CS(=O)(=O)[CH]NC(=O)CBr + hydrogen atom ([H]), 93.7
C-N: CS(=O)(=O)C[NH] + O=[C]CBr, 98.0
C-N: [CH2]S(C)(=O)=O + [NH]C(=O)CBr, 100.7
C-H: [CH2]S(=O)(=O)CNC(=O)CBr + hydrogen atom ([H]), 104.2
N-H: CS(=O)(=O)C[N]C(=O)CBr + hydrogen atom ([H]), 112.5

**CS(=O)(=O)CNC(=O)CC(F)(F)F**

C-S: C[S](=O)=O + [CH2]NC(=O)CC(F)(F)F, 65.7
C-S: methyl radical ([CH3]) + O=C(CC(F)(F)F)NC[S](=O)=O, 73.1
C-C: CS(=O)(=O)CN[C]=O + [CH2]C(F)(F)F, 89.4
C-C: [CH2]C(=O)NCS(C)(=O)=O + F[C](F)F, 94.2
C-H: CS(=O)(=O)[CH]NC(=O)CC(F)(F)F + hydrogen atom ([H]), 95.5
C-N: CS(=O)(=O)C[NH] + O=[C]CC(F)(F)F, 99.0
C-N: [CH2]S(C)(=O)=O + [NH]C(=O)CC(F)(F)F, 100.5
C-H: CS(=O)(=O)CNC(=O)[CH]C(F)(F)F + hydrogen atom ([H]), 100.8
C-H: [CH2]S(=O)(=O)CNC(=O)CC(F)(F)F + hydrogen atom ([H]), 104.6
N-H: CS(=O)(=O)C[N]C(=O)CC(F)(F)F + hydrogen atom ([H]), 111.4
C-F: CS(=O)(=O)CNC(=O)C[C](F)F + fluorine atom ([F]), 126.5

**CS(=O)(=O)CNC(=O)CC(N)=O**

C-S: C[S](=O)=O + [CH2]NC(=O)CC(N)=O, 65.0
C-S: methyl radical ([CH3]) + NC(=O)CC(=O)NC[S](=O)=O, 71.4
C-C: [CH2]C(=O)NCS(C)(=O)=O + N[C]=O, 85.0
C-C: CS(=O)(=O)CN[C]=O + [CH2]C(N)=O, 87.9
C-H: CS(=O)(=O)CNC(=O)[CH]C(N)=O + hydrogen atom ([H]), 93.0
C-H: CS(=O)(=O)[CH]NC(=O)CC(N)=O + hydrogen atom ([H]), 93.8
C-N: CS(=O)(=O)C[NH] + NC(=O)C[C]=O, 100.2
C-N: [CH2]S(C)(=O)=O + [NH]C(=O)CC(N)=O, 101.0
C-N: CS(=O)(=O)CNC(=O)C[C]=O + amino radical ([NH2]), 102.0
C-H: [CH2]S(=O)(=O)CNC(=O)CC(N)=O + hydrogen atom ([H]), 104.1
N-H: CS(=O)(=O)C[N]C(=O)CC(N)=O + hydrogen atom ([H]), 111.7
N-H: CS(=O)(=O)CNC(=O)CC([NH])=O + hydrogen atom ([H]), 114.5

**CS(=O)(=O)CNC(=O)CCc1ccccc1**

C-S: C[S](=O)=O + [CH2]NC(=O)CCc1ccccc1, 67.9
C-S: methyl radical ([CH3]) + O=C(CCc1ccccc1)NC[S](=O)=O, 73.0
C-C: [CH2]C(=O)NCS(C)(=O)=O + benzyl radical ([CH2]c1ccccc1), 76.8
C-H: CS(=O)(=O)CNC(=O)C[CH]c1ccccc1 + hydrogen atom ([H]), 89.3
C-C: CS(=O)(=O)CN[C]=O + [CH2]Cc1ccccc1, 93.1
C-H: CS(=O)(=O)[CH]NC(=O)CCc1ccccc1 + hydrogen atom ([H]), 93.8
C-H: CS(=O)(=O)CNC(=O)[CH]Cc1ccccc1 + hydrogen atom ([H]), 95.6
C-N: CS(=O)(=O)C[NH] + O=[C]CCc1ccccc1, 100.6
C-N: [CH2]S(C)(=O)=O + [NH]C(=O)CCc1ccccc1, 101.8
C-H: [CH2]S(=O)(=O)CNC(=O)CCc1ccccc1 + hydrogen atom ([H]), 105.1
C-C: [CH2]CC(=O)NCS(C)(=O)=O + phenyl radical ([c]1ccccc1), 105.7
N-H: CS(=O)(=O)C[N]C(=O)CCc1ccccc1 + hydrogen atom ([H]), 111.2
C-H: CS(=O)(=O)CNC(=O)CCc1[c]cccc1 + hydrogen atom ([H]), 111.7
C-H: CS(=O)(=O)CNC(=O)CCc1c[c]ccc1 + hydrogen atom ([H]), 112.8
C-H: CS(=O)(=O)CNC(=O)CCc1cc[c]cc1 + hydrogen atom ([H]), 113.0

**CS(=O)(=O)CNC(=O)CCl**

C-S: C[S](=O)=O + [CH2]NC(=O)CCl, 65.0
C-S: methyl radical ([CH3]) + O=C(CCl)NC[S](=O)=O, 72.5
C-Cl: [CH2]C(=O)NCS(C)(=O)=O + chlorine atom ([Cl]), 79.0
C-C: CS(=O)(=O)CN[C]=O + [CH2]Cl, 86.5
C-H: CS(=O)(=O)CNC(=O)[CH]Cl + hydrogen atom ([H]), 92.7
C-H: CS(=O)(=O)[CH]NC(=O)CCl + hydrogen atom ([H]), 93.7
C-N: CS(=O)(=O)C[NH] + O=[C]CCl, 99.1
C-N: [CH2]S(C)(=O)=O + [NH]C(=O)CCl, 101.5
C-H: [CH2]S(=O)(=O)CNC(=O)CCl + hydrogen atom ([H]), 104.2
N-H: CS(=O)(=O)C[N]C(=O)CCl + hydrogen atom ([H]), 111.4

**CS(=O)(=O)CNC(=O)CF**

C-S: C[S](=O)=O + [CH2]NC(=O)CF, 65.1
C-S: methyl radical ([CH3]) + O=C(CF)NC[S](=O)=O, 72.5
C-C: CS(=O)(=O)CN[C]=O + [CH2]F, 90.1
C-H: CS(=O)(=O)[CH]NC(=O)CF + hydrogen atom ([H]), 93.8
C-H: CS(=O)(=O)CNC(=O)[CH]F + hydrogen atom ([H]), 95.1
C-N: CS(=O)(=O)C[NH] + O=[C]CF, 100.6
C-N: [CH2]S(C)(=O)=O + [NH]C(=O)CF, 102.6
C-H: [CH2]S(=O)(=O)CNC(=O)CF + hydrogen atom ([H]), 104.2
C-F: [CH2]C(=O)NCS(C)(=O)=O + fluorine atom ([F]), 107.4
N-H: CS(=O)(=O)C[N]C(=O)CF + hydrogen atom ([H]), 114.1